Enthalpies of isomers, calculated (gas phase, 298.15 K)

C15H21BrF2N2O3 (±0.3 kcal/mol):

isomer,enthalpy above the lowest of these (kcal/mol)
O=C[C@@H]1CC[C@@](/C=C(\Br)[C@@H]2CCCCO2)(C(F)F)NCN1C=O,0.0
O=C[C@@H]1CC[C@@](/C=C(\Br)[C@H]2CCCCO2)(C(F)F)NCN1C=O,0.8
O=C[C@@H]1CC[C@@](/C=C(/Br)[C@@H]2CCCCO2)(C(F)F)NCN1C=O,1.8

C9H9BrN2O3 (±0.7 kcal/mol):

isomer,enthalpy above the lowest of these (kcal/mol)
NC(=O)[C@@H](Br)Cc1ccc([N+](=O)[O-])cc1,0.0
N=C(Cc1ccc([N+](=O)[O-])cc1)OCBr,24.6
COC#Cc1cc(Br)cnc1NOCO,56.6

C6H10ClNO3 (±0.5 kcal/mol):

isomer,enthalpy above the lowest of these (kcal/mol)
CC(=O)N[C@@H](Cl)COC(C)=O,0.0
COC(=O)C[C@@H](Cl)NC(C)=O,0.3
COC(=O)CCC(=O)NCCl,2.6
COC(=O)[C@@H](Cl)CNC(C)=O,4.9
O=CCNC(=O)[C@@H](Cl)CCO,20.6

C6H13NO4S (±0.5 kcal/mol):

isomer,enthalpy above the lowest of these (kcal/mol)
CC(C)CS(=O)(=O)NCC(=O)O,0.0
CC(C)CNS(=O)(=O)CC(=O)O,1.3
CCCOC(=O)NCS(C)(=O)=O,2.8
CCCS(=O)(=O)NCOC(C)=O,4.3
CCCNC(=O)OCS(C)(=O)=O,6.8
CCCS(=O)(=O)NCC(=O)OC,10.4
CCCNS(=O)(=O)COC(C)=O,11.7
CCCNS(=O)(=O)CC(=O)OC,12.1
CS(=O)(=O)CN(C=O)CCCO,18.0
COCCN(C=O)CS(C)(=O)=O,28.4
CN(C)COC(=O)OC[S@@](C)=O,35.6
COCCOC(=N)CS(C)(=O)=O,38.9

C13H11N5O5 (±1 kcal/mol):

isomer,enthalpy above the lowest of these (kcal/mol)
COC(=O)Nc1cccc2onc(NC(=O)Nc3ncco3)c12,0.0
O=C(Nc1ccc(CCO)[nH]1)c1noc2c([N+](=O)[O-])nccc12,89.1
O=[N+]([O-])c1nc(Oc2ccc(CO)cc2)cc2nnn(CO)c12,95.8
O=[N+]([O-])c1cc(/C(=N/O)Oc2ccccc2)c(C/C=N/O)nn1,166.2

C16H25OP (±0.3 kcal/mol):

isomer,enthalpy above the lowest of these (kcal/mol)
C[P@@](C[C@H](O)C1CCCCCC1)c1ccccc1,0.0
C[P@@](C[C@@H](O)C1CCCCCC1)c1ccccc1,0.0

C7H6N4O2S (±0.6 kcal/mol):

isomer,enthalpy above the lowest of these (kcal/mol)
NS(=O)(=O)c1ncnc2cccnc12,0.0
NS(=O)(=O)c1ncc2ccncc2n1,2.1
NS(=O)(=O)c1cnnc2ncccc12,23.5
O=S(=O)(c1cccnc1)c1nnc[nH]1,24.2
CS(=O)(=O)c1cc2nnccc2nn1,53.9

C13H12N8O3 (±1 kcal/mol):

isomer,enthalpy above the lowest of these (kcal/mol)
N[C@@H]1Nc2nncnc2[C@@H](CC(=O)Oc2cc3cnncc3o2)N1,0.0
CO[C@@H](Oc1cnnnc1)c1ncnc2ncc(NC(C)=O)nc12,3.3